Reaction enthalpies from bond strengths (computed, isolated molecules, 298.15 K, bond dissociation enthalpies in kcal/mol, ±0.6 kcal/mol):

C=COC(C=COC(C)=O)CCO + Cl → C=COC(Cl)CCO + C=COC(C)=O
Broken: C-C in C=COC(C=COC(C)=O)CCO 100.9, Cl-H in Cl 103.0
Formed: C-Cl in C=COC(Cl)CCO 83.4, C-H in C=COC(C)=O 114.1
ΔH = 203.9 - 197.5 = 6.4 kcal/mol